Conformers (computed, isolated molecules, atoms numbered as in the SMILES, hydrogens last, from a machine-learned potential, ±0.4 kJ/mol)

**CCc1cccc(C#N)n1**

conformer  shape             relative energy (kJ/mol)
1          C1-C2-C3-C4 107°  0.00
2          C1-C2-C3-C4 0°    2.85

18
CCc1cccc(C#N)n1 conformer 1, 0.00 kJ/mol
C -2.13 -1.53 0.30
C -1.56 -0.32 1.05
C -0.34 0.21 0.37
C -0.36 1.41 -0.34
C 0.79 1.85 -0.98
C 1.94 1.07 -0.90
C 1.86 -0.11 -0.17
C 3.03 -0.95 -0.05
N 3.99 -1.59 0.01
N 0.76 -0.54 0.46
H -2.99 -1.94 0.83
H -1.37 -2.30 0.21
H -2.45 -1.24 -0.70
H -2.31 0.46 1.13
H -1.28 -0.62 2.06
H -1.27 1.99 -0.39
H 0.80 2.78 -1.54
H 2.87 1.36 -1.37

18
CCc1cccc(C#N)n1 conformer 2, 2.85 kJ/mol
C -1.75 1.23 -1.78
C -0.27 0.99 -1.53
C 0.06 0.19 -0.30
C -0.91 -0.32 0.56
C -0.51 -1.05 1.67
C 0.84 -1.26 1.90
C 1.73 -0.71 0.98
C 3.15 -0.90 1.17
N 4.28 -1.07 1.36
N 1.37 -0.00 -0.09
H -1.89 1.81 -2.69
H -2.29 0.29 -1.91
H -2.22 1.77 -0.97
H 0.25 1.95 -1.45
H 0.18 0.48 -2.38
H -1.96 -0.15 0.37
H -1.25 -1.45 2.36
H 1.20 -1.82 2.75

**CC#CCN(C=O)CCF**

conformer  shape                                                                      relative energy (kJ/mol)
1          C3-C4-N5-C6 -113°; C4-N5-C6-O7 -179°; C4-N5-C8-C9 96°; N5-C8-C9-F10 -64°   0.00
2          C3-C4-N5-C6 135°; C4-N5-C6-O7 -2°; C4-N5-C8-C9 -67°; N5-C8-C9-F10 -64°     4.71
3          C3-C4-N5-C6 113°; C4-N5-C6-O7 4°; C4-N5-C8-C9 -81°; N5-C8-C9-F10 67°       6.48
4          C3-C4-N5-C6 120°; C4-N5-C6-O7 -1°; C4-N5-C8-C9 94°; N5-C8-C9-F10 67°       7.42
5          C3-C4-N5-C6 -110°; C4-N5-C6-O7 178°; C4-N5-C8-C9 100°; N5-C8-C9-F10 -176°  7.83

**O=C(CF)[C@@H]1CCC[C@@H]1CO**

conformer  shape                                                                        relative energy (kJ/mol)
1          O1-C2-C3-F4 174°; O1-C2-C5-C6 27°; C8-C9-C10-O11 -61°; C9-C10-O11-H24 66°    0.00
2          O1-C2-C3-F4 6°; O1-C2-C5-C6 46°; C8-C9-C10-O11 175°; C9-C10-O11-H24 163°     0.06
3          O1-C2-C3-F4 7°; O1-C2-C5-C6 28°; C8-C9-C10-O11 170°; C9-C10-O11-H24 119°     4.17
4          O1-C2-C3-F4 -180°; O1-C2-C5-C6 14°; C8-C9-C10-O11 60°; C9-C10-O11-H24 62°    6.31
5          O1-C2-C3-F4 -180°; O1-C2-C5-C6 96°; C8-C9-C10-O11 67°; C9-C10-O11-H24 -171°  8.97

**O=C(CF)[C@@H]1CCC[C@H]1CO**

conformer  shape                                                                           relative energy (kJ/mol)
1          O1-C2-C3-F4 -179°; O1-C2-C5-C6 112°; C8-C9-C10-O11 172°; C9-C10-O11-H24 44°     0.00
2          O1-C2-C3-F4 180°; O1-C2-C5-C6 113°; C8-C9-C10-O11 60°; C9-C10-O11-H24 177°      5.64
3          O1-C2-C3-F4 174°; O1-C2-C5-C6 108°; C8-C9-C10-O11 -65°; C9-C10-O11-H24 -63°     7.21
4          O1-C2-C3-F4 155°; O1-C2-C5-C6 -106°; C8-C9-C10-O11 -178°; C9-C10-O11-H24 -169°  8.12
5          O1-C2-C3-F4 175°; O1-C2-C5-C6 113°; C8-C9-C10-O11 -61°; C9-C10-O11-H24 -172°    8.50

**COC(=O)c1coc(C(=O)O)n1**

conformer  shape                                                                                                  relative energy (kJ/mol)
1          C1-O2-C3-O4 0°; O2-C3-C5-C6 180°; O7-C8-C9-O10 0°; C8-C9-O11-H17 0°; hydrogen bond O11-H···N12 2.17 Å  0.00
2          C1-O2-C3-O4 0°; O2-C3-C5-C6 -1°; O7-C8-C9-O10 0°; C8-C9-O11-H17 0°; hydrogen bond O11-H···N12 2.17 Å   1.10
3          C1-O2-C3-O4 0°; O2-C3-C5-C6 -180°; O7-C8-C9-O10 0°; C8-C9-O11-H17 180°                                 4.50
4          C1-O2-C3-O4 0°; O2-C3-C5-C6 0°; O7-C8-C9-O10 0°; C8-C9-O11-H17 180°                                    6.91
5          C1-O2-C3-O4 0°; O2-C3-C5-C6 180°; O7-C8-C9-O10 179°; C8-C9-O11-H17 180°                                7.61

17
COC(=O)c1coc(C(=O)O)n1 conformer 1, 0.00 kJ/mol
C 0.11 -3.39 -0.08
O 0.24 -1.97 0.07
C -0.71 -1.27 -0.54
O -1.62 -1.74 -1.18
C -0.54 0.19 -0.36
C -1.34 1.15 -0.87
O -0.86 2.36 -0.48
C 0.23 2.06 0.25
C 1.03 3.15 0.86
O 0.78 4.31 0.73
O 2.08 2.69 1.55
N 0.48 0.79 0.36
H -0.83 -3.72 0.35
H 0.14 -3.66 -1.13
H 0.95 -3.81 0.45
H -2.23 1.14 -1.48
H 2.08 1.72 1.50

17
COC(=O)c1coc(C(=O)O)n1 conformer 2, 1.10 kJ/mol
C -2.07 1.80 -2.30
O -1.25 0.76 -1.75
C -0.79 1.02 -0.52
O -1.01 2.02 0.10
C 0.04 -0.10 -0.03
C 0.33 -1.27 -0.65
O 1.12 -2.00 0.18
C 1.26 -1.23 1.27
C 2.08 -1.70 2.42
O 2.63 -2.76 2.44
O 2.12 -0.81 3.41
N 0.65 -0.09 1.21
H -1.50 2.72 -2.38
H -2.94 1.96 -1.67
H -2.36 1.44 -3.28
H 0.08 -1.70 -1.60
H 1.60 -0.04 3.16

17
COC(=O)c1coc(C(=O)O)n1 conformer 3, 4.50 kJ/mol
C 2.15 -1.66 -2.23
O 1.45 -0.93 -1.21
C 0.13 -0.93 -1.36
O -0.47 -1.48 -2.25
C -0.56 -0.17 -0.30
C -1.90 0.00 -0.20
O -2.15 0.76 0.89
C -0.92 1.01 1.40
C -0.88 1.84 2.63
O -1.86 2.28 3.16
O 0.37 2.03 3.05
N 0.06 0.50 0.74
H 3.20 -1.57 -1.97
H 1.96 -1.23 -3.20
H 1.84 -2.70 -2.23
H -2.74 -0.33 -0.78
H 0.31 2.57 3.85

17
COC(=O)c1coc(C(=O)O)n1 conformer 4, 6.91 kJ/mol
C 2.27 1.73 2.34
O 1.23 1.50 1.37
C 1.10 0.21 1.01
O 1.78 -0.69 1.44
C 0.02 0.06 0.03
C -0.79 1.03 -0.49
O -1.64 0.45 -1.36
C -1.31 -0.87 -1.32
C -2.09 -1.77 -2.19
O -2.99 -1.39 -2.90
O -1.68 -3.03 -2.09
N -0.33 -1.16 -0.52
H 3.23 1.43 1.94
H 2.07 1.16 3.25
H 2.25 2.79 2.54
H -0.87 2.09 -0.35
H -2.24 -3.55 -2.68

**N#CC[SiH2]C#N**

conformer  shape               relative energy (kJ/mol)
1          C2-C3-Si4-C5 -180°  0.00
2          C2-C3-Si4-C5 67°    3.13

10
N#CC[SiH2]C#N conformer 1, 0.00 kJ/mol
N -2.02 -0.52 2.32
C -1.10 -0.13 1.72
C 0.03 0.31 0.92
Si -0.13 -0.35 -0.83
C 1.34 0.27 -1.75
N 2.28 0.68 -2.30
H 0.96 -0.04 1.36
H 0.05 1.40 0.90
H -0.09 -1.81 -0.85
H -1.33 0.18 -1.49

10
N#CC[SiH2]C#N conformer 2, 3.13 kJ/mol
N 0.06 -2.52 1.23
C -0.19 -1.76 0.40
C -0.50 -0.76 -0.61
Si -0.31 0.99 0.06
C 1.48 1.27 0.41
N 2.61 1.45 0.60
H -1.53 -0.90 -0.95
H 0.16 -0.89 -1.47
H -0.72 1.95 -0.97
H -1.05 1.16 1.31